Electron affinities of radicals, computed (gas phase, 298.15 K, machine-learned potential, ±0.5 kcal/mol):

radical	anion	electron affinity (kcal/mol)
N[CH]S(=O)(=O)NCC(N)=O	N[CH-]S(=O)(=O)NCC(N)=O	45.9
NCS(=O)(=O)N[CH]C(N)=O	NCS(=O)(=O)N[CH-]C(N)=O	49.4
[NH]C(=O)c1cc(C2CC2)[nH]n1	[NH-]C(=O)c1cc(C2CC2)[nH]n1	64.0
NC(=O)C1=N[N]C(C2CC2)=C1	NC(=O)c1cc(C2CC2)[n-]n1	73.6
NCS(=O)(=O)[N]CC(N)=O	NCS(=O)(=O)[N-]CC(N)=O	85.5
[NH]C(=O)CNS(=O)(=O)CN	[NH-]C(=O)CNS(=O)(=O)CN	87.4